## Computed reaction enthalpies from bond strengths (gas phase, 298.15 K, bond dissociation enthalpies in kJ/mol, ±2 kJ/mol)

Cc1cc2cccc(CN)c2[nH]1 + ClCl → Cc1cc2cccc(Cl)c2[nH]1 + NCCl: ΔH -98.6 kJ/mol
  broken: C-C in Cc1cc2cccc(CN)c2[nH]1 416.0, Cl-Cl in ClCl 242.0
  formed: C-Cl in Cc1cc2cccc(Cl)c2[nH]1 413.8, C-Cl in NCCl 342.8

C#Cc1cccc2cc(C(C)(C)C)[nH]c12 + [H][H] → C#C + CC(C)(C)c1cc2ccccc2[nH]1: ΔH 1.1 kJ/mol
  broken: C-C in C#Cc1cccc2cc(C(C)(C)C)[nH]c12 597.0, H-H in [H][H] 435.4
  formed: C-H in C#C 557.2, C-H in CC(C)(C)c1cc2ccccc2[nH]1 474.1

C=Cc1ncccc1CC + CCl → CCC + C=Cc1ncccc1Cl: ΔH 1.5 kJ/mol
  broken: C-C in C=Cc1ncccc1CC 423.7, C-Cl in CCl 349.7
  formed: C-C in CCC 372.4, C-Cl in C=Cc1ncccc1Cl 399.5